## Heats of reaction, computed (isolated molecules, 298.15 K, ±0.03 eV)

| reaction | type | reaction enthalpy (eV) | ΔG (eV) |
| --- | --- | --- | --- |
| ClC(CCc1cccs1)C1CCC1 + water, O ⇌ OC(CCc1cccs1)C1CCC1 + hydrogen chloride, Cl | exchange of chlorine for hydroxyl | 0.298 | 0.308 |
| ClC(CCc1cccs1)C1CCC1 + nitric acid, O[N+](=O)[O-] ⇌ O=[N+]([O-])c1csc(CCC(Cl)C2CCC2)c1 + water, O | nitration of the aromatic ring with nitric acid | -1.263 | -1.187 |
| ClC(CCc1cccs1)C1CCC1 + nitric acid, O[N+](=O)[O-] ⇌ O=[N+]([O-])c1ccsc1CCC(Cl)C1CCC1 + water, O | nitration of the aromatic ring with nitric acid | -1.247 | -1.155 |
| ClC(CCc1cccs1)C1CCC1 + hydrogen, [H][H] ⇌ CCCCC(Cl)CCc1cccs1 | opening of the four-membered ring with hydrogen | -1.403 | -1.084 |
| ClC(CCc1cccs1)C1CCC1 + chlorine, ClCl ⇌ ClC(CCc1cccs1)C1CCC1Cl + hydrogen chloride, Cl | chlorination of a saturated carbon | -1.375 | -1.341 |
| ClC(CCc1cccs1)C1CCC1 + chlorine, ClCl ⇌ Clc1csc(CCC(Cl)C2CCC2)c1 + hydrogen chloride, Cl | chlorination of the aromatic ring | -1.185 | -1.153 |
| ClC(CCc1cccs1)C1CCC1 + chlorine, ClCl ⇌ ClC1CC(C(Cl)CCc2cccs2)C1 + hydrogen chloride, Cl | chlorination of a saturated carbon | -1.347 | -1.309 |
| ClC(CCc1cccs1)C1CCC1 ⇌ C(=CC1CCC1)Cc1cccs1 + hydrogen chloride, Cl | loss of hydrogen chloride | 0.783 | 0.290 |
| c1nc(CCCc2cnns2)cs1 + methane, C ⇌ CCCc1cnns1 + Cc1cscn1 | exchange of groups with methane | 0.183 | 0.046 |
| c1nc(CCCc2cnns2)cs1 + methane, C ⇌ CCc1cnns1 + CCc1cscn1 | exchange of groups with methane | 0.206 | 0.061 |
| c1nc(CCCc2cnns2)cs1 + chlorine, ClCl ⇌ Clc1nnsc1CCCc1cscn1 + hydrogen chloride, Cl | chlorination of the aromatic ring | -1.180 | -1.134 |
| c1nc(CCCc2cnns2)cs1 + chlorine, ClCl ⇌ ClC(CCc1cscn1)c1cnns1 + hydrogen chloride, Cl | chlorination of a saturated carbon | -1.210 | -1.182 |
| c1nc(CCCc2cnns2)cs1 + chlorine, ClCl ⇌ ClC(CCc1cnns1)c1cscn1 + hydrogen chloride, Cl | chlorination of a saturated carbon | -1.239 | -1.186 |
| c1nc(CCCc2cnns2)cs1 + chlorine, ClCl ⇌ Clc1nc(CCCc2cnns2)cs1 + hydrogen chloride, Cl | chlorination of the aromatic ring | -1.163 | -1.131 |
| c1nc(CCCc2cnns2)cs1 + nitric acid, O[N+](=O)[O-] ⇌ O=[N+]([O-])c1nnsc1CCCc1cscn1 + water, O | nitration of the aromatic ring with nitric acid | -1.039 | -0.948 |
| c1nc(CCCc2cnns2)cs1 + nitric acid, O[N+](=O)[O-] ⇌ O=[N+]([O-])c1scnc1CCCc1cnns1 + water, O | nitration of the aromatic ring with nitric acid | -1.049 | -0.951 |
| O=C(O)CNc1ccco1 + nitric acid, O[N+](=O)[O-] ⇌ O=C(O)CNc1cc([N+](=O)[O-])co1 + water, O | nitration of the aromatic ring with nitric acid | -1.224 | -1.161 |
| O=C(O)CNc1ccco1 ⇌ CNc1ccco1 + carbon dioxide, O=C=O | loss of carbon dioxide | -0.281 | -0.738 |
| O=C(O)CNc1ccco1 + chlorine, ClCl ⇌ O=C(O)C(Cl)Nc1ccco1 + hydrogen chloride, Cl | chlorination of a saturated carbon | -1.268 | -1.237 |
| O=C(O)CNc1ccco1 + nitric acid, O[N+](=O)[O-] ⇌ O=C(O)CNc1occc1[N+](=O)[O-] + water, O | nitration of the aromatic ring with nitric acid | -1.450 | -1.362 |
| O=C(O)CNc1ccco1 + methane, C ⇌ acetic acid, CC(=O)O + CNc1ccco1 | exchange of groups with methane | 0.113 | 0.002 |
| O=C(O)CNc1ccco1 + methanol, CO ⇌ COC(=O)CNc1ccco1 + water, O | esterification with methanol | -0.225 | -0.170 |
| O=C(O)CNc1ccco1 + methane, C ⇌ CCNc1ccco1 + formic acid, O=CO | exchange of groups with methane | 0.355 | 0.267 |
| O=C(O)CNc1ccco1 + methylamine, CN ⇌ CNC(=O)CNc1ccco1 + water, O | condensation of the acid with methylamine | -0.374 | -0.339 |
| CC(=O)Nc1ccnc(C#N)c1 + nitric acid, O[N+](=O)[O-] ⇌ CC(=O)Nc1cc(C#N)nc([N+](=O)[O-])c1 + water, O | nitration of the aromatic ring with nitric acid | -1.139 | -1.080 |
| CC(=O)Nc1ccnc(C#N)c1 + nitric acid, O[N+](=O)[O-] ⇌ CC(=O)Nc1ccnc(C#N)c1[N+](=O)[O-] + water, O | nitration of the aromatic ring with nitric acid | -0.960 | -0.881 |
| CC(=O)Nc1ccnc(C#N)c1 + water, O ⇌ CC(=O)Nc1ccnc(C(N)=O)c1 | addition of water to the C≡N bond | -1.105 | -0.609 |
| CC(=O)Nc1ccnc(C#N)c1 + water, O ⇌ acetic acid, CC(=O)O + N#Cc1cc(N)ccn1 | hydrolysis of the C(=O)-N bond | -0.025 | -0.080 |
| CC(=O)Nc1ccnc(C#N)c1 + methane, C ⇌ ethane, CC + N#Cc1cc(NC=O)ccn1 | exchange of groups with methane | 0.406 | 0.402 |
| CC(=O)Nc1ccnc(C#N)c1 + chlorine, ClCl ⇌ N#Cc1cc(NC(=O)CCl)ccn1 + hydrogen chloride, Cl | chlorination of a saturated carbon | -1.133 | -1.084 |
| CC(=O)Nc1ccnc(C#N)c1 + chlorine, ClCl ⇌ CC(=O)Nc1ccnc(C#N)c1Cl + hydrogen chloride, Cl | chlorination of the aromatic ring | -1.205 | -1.174 |
| CS(=O)(=O)C1CCCC1N + chlorine, ClCl ⇌ NC1CCCC1S(=O)(=O)CCl + hydrogen chloride, Cl | chlorination of a saturated carbon | -0.999 | -0.946 |
| CS(=O)(=O)C1CCCC1N + chlorine, ClCl ⇌ CS(=O)(=O)C1CC(Cl)CC1N + hydrogen chloride, Cl | chlorination of a saturated carbon | -1.366 | -1.330 |
| N#CC1CCCCS1 + chlorine, ClCl ⇌ N#CC1CC(Cl)CCS1 + hydrogen chloride, Cl | chlorination of a saturated carbon | -1.319 | -1.297 |
| N#CC1CCCCS1 + hydrogen peroxide, OO ⇌ N#CC1CCCCS1=O + water, O | oxidation of the sulfur atom with hydrogen peroxide | -2.262 | -2.199 |
| N#CC1CCCCS1 + water, O ⇌ NC(=O)C1CCCCS1 | addition of water to the C≡N bond | -0.863 | -0.367 |
| N#CC1CCCCS1 + methane, C ⇌ hydrogen cyanide, C#N + CC1CCCCS1 | exchange of groups with methane | 0.305 | 0.286 |
| N#CC1CCCCS1 + chlorine, ClCl ⇌ N#CC1SCCCC1Cl + hydrogen chloride, Cl | chlorination of a saturated carbon | -1.290 | -1.264 |
| CN(C)c1nnsn1 + chlorine, ClCl ⇌ CN(CCl)c1nnsn1 + hydrogen chloride, Cl | chlorination of a saturated carbon | -1.346 | -1.314 |
| NC(=O)C1CCCC(c2ccccc2)C1 + chlorine, ClCl ⇌ NC(=O)C1(Cl)CCCC(c2ccccc2)C1 + hydrogen chloride, Cl | chlorination of a saturated carbon | -1.407 | -1.332 |
| NC(=O)C1CCCC(c2ccccc2)C1 + nitric acid, O[N+](=O)[O-] ⇌ NC(=O)C1CCCC(c2ccc([N+](=O)[O-])cc2)C1 + water, O | nitration of the aromatic ring with nitric acid | -1.350 | -1.273 |
| NC(=O)C1CCCC(c2ccccc2)C1 + chlorine, ClCl ⇌ NC(=O)C1CCCC(c2ccccc2)C1Cl + hydrogen chloride, Cl | chlorination of a saturated carbon | -1.383 | -1.317 |
| NC(=O)C1CCCC(c2ccccc2)C1 + methane, C ⇌ CC1CCCC(c2ccccc2)C1 + formamide, NC=O | exchange of groups with methane | 0.342 | 0.270 |
| NC(=O)C1CCCC(c2ccccc2)C1 + chlorine, ClCl ⇌ NC(=O)C1CCCC(c2ccc(Cl)cc2)C1 + hydrogen chloride, Cl | chlorination of the aromatic ring | -1.280 | -1.244 |
| NC(=O)C1CCCC(c2ccccc2)C1 + water, O ⇌ ammonia, N + O=C(O)C1CCCC(c2ccccc2)C1 | hydrolysis of the C(=O)-N bond | 0.029 | 0.064 |
| NC(=O)C1CCCC(c2ccccc2)C1 + nitric acid, O[N+](=O)[O-] ⇌ NC(=O)C1CCCC(c2ccccc2[N+](=O)[O-])C1 + water, O | nitration of the aromatic ring with nitric acid | -1.229 | -1.123 |
| NC(=O)C1CCCC(c2ccccc2)C1 + chlorine, ClCl ⇌ NC(=O)C1CCCC(c2ccccc2Cl)C1 + hydrogen chloride, Cl | chlorination of the aromatic ring | -1.283 | -1.225 |
| CSc1n[nH]nc1C#N + methane, C ⇌ hydrogen cyanide, C#N + CSc1n[nH]nc1C | exchange of groups with methane | 0.138 | 0.096 |
| CSc1n[nH]nc1C#N + hydrogen peroxide, OO ⇌ CS(=O)c1n[nH]nc1C#N + water, O | oxidation of the sulfur atom with hydrogen peroxide | -1.885 | -1.816 |
| CSc1n[nH]nc1C#N + water, O ⇌ CSc1n[nH]nc1C(N)=O | addition of water to the C≡N bond | -0.999 | -0.510 |
| CSc1n[nH]nc1C#N + chlorine, ClCl ⇌ N#Cc1n[nH]nc1SCCl + hydrogen chloride, Cl | chlorination of a saturated carbon | -1.073 | -1.034 |
| C#CN1CCOC(C(C)C)C1 + methane, C ⇌ C#CN1CCOC(CC)C1 + ethane, CC | exchange of groups with methane | 0.134 | 0.085 |
| C#CN1CCOC(C(C)C)C1 + chlorine, ClCl ⇌ C#CN1CCOC(C(C)C)C1Cl + hydrogen chloride, Cl | chlorination of a saturated carbon | -1.423 | -1.382 |
| C#CN1CCOC(C(C)C)C1 + chlorine, ClCl ⇌ C#CN1CC(C(C)C)OCC1Cl + hydrogen chloride, Cl | chlorination of a saturated carbon | -1.413 | -1.387 |
| C#CN1CCOC(C(C)C)C1 + hydrogen, [H][H] ⇌ C=CN1CCOC(C(C)C)C1 | hydrogenation of the C#C bond to C=C | -2.061 | -1.657 |
| C#CN1CCOC(C(C)C)C1 + methane, C ⇌ C#CN1CCOC(C)C1 + propane, CCC | exchange of groups with methane | 0.132 | 0.052 |
| CC(C)(C)c1ccon1 + chlorine, ClCl ⇌ CC(C)(C)c1cc(Cl)on1 + hydrogen chloride, Cl | chlorination of the aromatic ring | -1.175 | -1.158 |
| CC(C)(C)c1ccon1 + methane, C ⇌ ethane, CC + CC(C)c1ccon1 | exchange of groups with methane | 0.175 | 0.108 |
| CC(C)(C)c1ccon1 + chlorine, ClCl ⇌ CC(C)(C)c1nocc1Cl + hydrogen chloride, Cl | chlorination of the aromatic ring | -1.095 | -1.066 |
| CC(C)(C)c1ccon1 + nitric acid, O[N+](=O)[O-] ⇌ CC(C)(C)c1nocc1[N+](=O)[O-] + water, O | nitration of the aromatic ring with nitric acid | -1.021 | -0.938 |
| CC(C)(C)c1ccon1 + chlorine, ClCl ⇌ CC(C)(CCl)c1ccon1 + hydrogen chloride, Cl | chlorination of a saturated carbon | -1.249 | -1.229 |
| CC(C)(C)c1ccon1 + nitric acid, O[N+](=O)[O-] ⇌ CC(C)(C)c1cc([N+](=O)[O-])on1 + water, O | nitration of the aromatic ring with nitric acid | -0.973 | -0.923 |